# Acidities (calculated, isolated molecules, 298.15 K, from a machine-learned potential, ±2 kJ/mol)

## CC(C)c1c[nH]c(C(C)C)n1

ion formed	atom	deprotonation enthalpy (kJ/mol)
CC(C)c1c[n-]c(C(C)C)n1	N	1459

## NCCC=Cc1cccc(S)c1

ion formed	atom	deprotonation enthalpy (kJ/mol)
NCCC=Cc1cccc([S-])c1	S	1412

## c1cc(CCC2CCCCCS2)c2c(c1)NCO2

ion formed	atom	deprotonation enthalpy (kJ/mol)
c1cc(CCC2CCCCCS2)c2c(c1)[N-]CO2	N	1473

## CC(C)(C)c1cccc(OCS)c1

ion formed	atom	deprotonation enthalpy (kJ/mol)
CC(C)(C)c1cccc(OC[S-])c1	S	1429

## CC(=O)C(O)c1cccs1

ion formed	atom	deprotonation enthalpy (kJ/mol)
CC(=O)[C-](O)c1cccs1	C	1447
[CH2-]C(=O)C(O)c1cccs1	C	1476
CC(=O)C([O-])c1cccs1	O	1491

## CC(=O)OCC(O)CC(N)=O

ion formed	atom	deprotonation enthalpy (kJ/mol)
CC(=O)OCC([O-])CC(N)=O	O	1472
CC(=O)OCC(O)CC([NH-])=O	N	1477
[CH2-]C(=O)OCC(O)CC(N)=O	C	1480
CC(=O)OCC(O)[CH-]C(N)=O	C	1517

## CSc1ccc(-c2ccc(N)cc2)o1

ion formed	atom	deprotonation enthalpy (kJ/mol)
CSc1ccc(-c2ccc([NH-])cc2)o1	N	1491

## C=CC(OC(C)=O)c1ccc(C)cc1

ion formed	atom	deprotonation enthalpy (kJ/mol)
C=CC(OC([CH2-])=O)c1ccc(C)cc1	C	1539

## CC(=O)c1ccncc1S(C)(=O)=O

ion formed	atom	deprotonation enthalpy (kJ/mol)
[CH2-]C(=O)c1ccncc1S(C)(=O)=O	C	1449
[CH2-]S(=O)(=O)c1cnccc1C(C)=O	C	1484